**Calculated conformers (isolated molecules, atoms numbered as in the SMILES, hydrogens last, ±0.1 kcal/mol)**

CN[C@@H]1CCC[C@@H]2CCC[C@H]3CCCCC[C@]321:

conformer: shape | energy above the lowest (kcal/mol)
1: C1-N2-C3-C4 -86°; N2 on C3 equatorial; C8 on C7 equatorial; C16 on C17 equatorial; C11 on C17 axial; C6 on C7 axial; C12 on C11 equatorial; C16 on C17 axial; C3 on C17 equatorial | 0.00
2: C1-N2-C3-C4 -79°; N2 on C3 axial; C8 on C7 axial; C16 on C17 axial; C11 on C17 equatorial; C6 on C7 equatorial; C12 on C11 axial; C16 on C17 equatorial; C3 on C17 axial | 0.77
3: C1-N2-C3-C4 -81° | 3.99
4: C1-N2-C3-C4 -82° | 4.43
5: C1-N2-C3-C4 -64° | 4.80

N#Cc1cc(Nc2ccnnn2)c2ccccc2c1:

1: C4-C5-N6-C7 -110°; C5-N6-C7-C8 -8° | 0.00
2: C4-C5-N6-C7 -42°; C5-N6-C7-C8 -11° | 0.08
3: C4-C5-N6-C7 78°; C5-N6-C7-C8 -13° | 0.54
4: C4-C5-N6-C7 -101°; C5-N6-C7-C8 20° | 0.55

NC[N@@]1C[C@@H]1[N+](=O)[O-]:

1: H9-N1-C2-N3 -55°; N1-C2-N3-C4 -155°; C4-C5-N6-O7 154° | 0.00
2: H9-N1-C2-N3 56°; N1-C2-N3-C4 91°; C4-C5-N6-O7 -27° | 0.25
3: H9-N1-C2-N3 174°; N1-C2-N3-C4 -148°; C4-C5-N6-O7 147° | 1.53
4: H9-N1-C2-N3 65°; N1-C2-N3-C4 83°; C4-C5-N6-O7 151° | 1.73
5: H9-N1-C2-N3 80°; N1-C2-N3-C4 -154°; C4-C5-N6-O7 -25° | 3.87

NC[N@@]1C[C@H]1[N+](=O)[O-]:

1: H9-N1-C2-N3 71°; N1-C2-N3-C4 -153°; C4-C5-N6-O7 -166° | 0.00
2: H9-N1-C2-N3 -68°; N1-C2-N3-C4 94°; C4-C5-N6-O7 -163° | 0.59
3: H9-N1-C2-N3 -75°; N1-C2-N3-C4 -142°; C4-C5-N6-O7 -159° | 1.10
4: H9-N1-C2-N3 -109°; N1-C2-N3-C4 -25°; C4-C5-N6-O7 128° | 2.57

CC(C)CN(C)C(=O)CCCO:

1: C1-C2-C4-N5 -59°; C2-C4-N5-C6 104°; C4-N5-C7-O8 3°; N5-C7-C9-C10 -87°; C7-C9-C10-C11 -46°; hydrogen bond O12-H···O8 2.02 Å | 0.00
2: C1-C2-C4-N5 60°; C2-C4-N5-C6 -108°; C4-N5-C7-O8 -1°; N5-C7-C9-C10 -87°; C7-C9-C10-C11 -46°; hydrogen bond O12-H···O8 2.03 Å | 0.32
3: C1-C2-C4-N5 -60°; C2-C4-N5-C6 100°; C4-N5-C7-O8 -1°; N5-C7-C9-C10 -176°; C7-C9-C10-C11 -84°; hydrogen bond O12-H···O8 1.93 Å | 0.69
4: C1-C2-C4-N5 -59°; C2-C4-N5-C6 83°; C4-N5-C7-O8 179°; N5-C7-C9-C10 165°; C7-C9-C10-C11 -78°; hydrogen bond O12-H···O8 2.05 Å | 1.40
5: C1-C2-C4-N5 59°; C2-C4-N5-C6 -108°; C4-N5-C7-O8 -3°; N5-C7-C9-C10 174°; C7-C9-C10-C11 -72° | 2.20

O=C(NCCl)c1cccc(Cl)c1:

1: O1-C2-N3-C4 -10°; C2-N3-C4-Cl5 -93°; O1-C2-C6-C7 -24° | 0.00
2: O1-C2-N3-C4 11°; C2-N3-C4-Cl5 97°; O1-C2-C6-C7 -151° | 0.09
3: O1-C2-N3-C4 169°; C2-N3-C4-Cl5 105°; O1-C2-C6-C7 134° | 3.03
4: O1-C2-N3-C4 170°; C2-N3-C4-Cl5 104°; O1-C2-C6-C7 -41° | 3.07
5: O1-C2-N3-C4 148°; C2-N3-C4-Cl5 -71°; O1-C2-C6-C7 133° | 3.29